Bonds broken and formed (computed, gas phase, 298.15 K, bond dissociation enthalpies in kcal/mol, ±0.5 kcal/mol):

NCC12CCCC1OC2 + [H][H] -> C1CC2COC2C1 + CN; broken C-C in NCC12CCCC1OC2 88.8, H-H in [H][H] 104.1; formed C-H in C1CC2COC2C1 105.0, C-H in CN 92.7; ΔH 192.9 - 197.7 = -4.8 kcal/mol